**Computed reaction enthalpies from bond strengths (gas phase, 298.15 K, bond dissociation enthalpies in kcal/mol, ±0.5 kcal/mol)**

O=C(O)OCC1CC1 + ClCl (chlorine) -> O=C(O)OC(Cl)C1CC1 + Cl (hydrogen chloride)
Broken: C-H in O=C(O)OCC1CC1 97.0, Cl-Cl in ClCl (chlorine) 57.8
Formed: C-Cl in O=C(O)OC(Cl)C1CC1 81.8, H-Cl in Cl (hydrogen chloride) 103.0
ΔH = 154.8 - 184.8 = -30.0 kcal/mol

C=CCC#CCCO + ClCl (chlorine) -> OCCC#CCCl + C=CCl (vinyl chloride)
Broken: C-C in C=CCC#CCCO 89.4, Cl-Cl in ClCl (chlorine) 57.8
Formed: C-Cl in OCCC#CCCl 70.3, C-Cl in C=CCl (vinyl chloride) 94.6
ΔH = 147.2 - 164.9 = -17.7 kcal/mol

CC(C)CNCCN + S (hydrogen sulfide) -> CC(C)CS + NCCN
Broken: C-N in CC(C)CNCCN 82.6, S-H in S (hydrogen sulfide) 90.9
Formed: C-S in CC(C)CS 75.0, N-H in NCCN 99.4
ΔH = 173.5 - 174.4 = -0.9 kcal/mol

C#CCCCN + ClCl (chlorine) -> Cl (hydrogen chloride) + C#CCC(Cl)CN
Broken: H-C in C#CCCCN 100.4, Cl-Cl in ClCl (chlorine) 57.8
Formed: H-Cl in Cl (hydrogen chloride) 103.0, C-Cl in C#CCC(Cl)CN 86.9
ΔH = 158.2 - 189.9 = -31.7 kcal/mol